Bond lengths and angles of COC(C[C@H]1CO1)OC, calculated (gas phase, atoms numbered as in the SMILES, hydrogens last)

| bond | length (Å) |
| --- | --- |
| C1-O2 | 1.418 |
| O2-C3 | 1.405 |
| C3-C4 | 1.518 |
| C4-C5 | 1.499 |
| C5-C6 | 1.460 |
| C6-O7 | 1.431 |
| C3-O8 | 1.402 |
| O8-C9 | 1.417 |
| O7-C5 | 1.433 |
| C1-H10 | 1.091 |
| C1-H11 | 1.091 |
| C1-H12 | 1.086 |
| C3-H13 | 1.094 |
| C4-H14 | 1.090 |
| C4-H15 | 1.091 |
| C5-H16 | 1.083 |
| C6-H17 | 1.083 |
| C6-H18 | 1.082 |
| C9-H19 | 1.093 |
| C9-H20 | 1.086 |
| C9-H21 | 1.090 |

| angle | value (degrees) |
| --- | --- |
| C1-O2-C3 | 114.6 |
| O2-C3-C4 | 113.8 |
| O2-C3-O8 | 112.2 |
| C4-C3-O8 | 106.8 |
| C3-C4-C5 | 110.9 |
| C4-C5-C6 | 121.4 |
| C4-C5-O7 | 115.3 |
| C6-C5-O7 | 59.3 |
| C5-C6-O7 | 59.4 |
| C6-O7-C5 | 61.3 |
| C3-O8-C9 | 112.6 |